**Calculated conformers (isolated molecules, atoms numbered as in the SMILES, hydrogens last, ±0.4 kJ/mol)**

C[C@@]1(N)SC[C@@H]2CC[C@H]([N+](=O)[O-])C[C@H]21:

conformer  shape                                                                                               energy above the lowest (kJ/mol)
1          C1-C2-N3-H18 170°; C8-C9-N10-O11 -175°; C5 on C6 equatorial; N10 on C9 axial; C2 on C14 equatorial  0.00
2          C1-C2-N3-H18 -61°; C8-C9-N10-O11 -167°; C5 on C6 equatorial; N10 on C9 axial; C2 on C14 equatorial  8.53
3          C1-C2-N3-H18 49°; C8-C9-N10-O11 -56°                                                                27.74
4          C1-C2-N3-H18 -59°; C8-C9-N10-O11 96°                                                                35.21

Nc1ccc(C/C(=N/O)c2ccc(Cl)cc2)cc1:

conformer  shape                                                                                          energy above the lowest (kJ/mol)
1          H19-N1-C2-C3 -27°; C4-C5-C6-C7 102°; C5-C6-C7-N8 114°; C7-N8-O9-H25 -177°; C6-C7-C10-C11 122°  0.00
2          H19-N1-C2-C3 -27°; C4-C5-C6-C7 -70°; C5-C6-C7-N8 114°; C7-N8-O9-H25 -177°; C6-C7-C10-C11 124°  0.17
3          H19-N1-C2-C3 155°; C4-C5-C6-C7 102°; C5-C6-C7-N8 114°; C7-N8-O9-H25 -178°; C6-C7-C10-C11 120°  0.26
4          H19-N1-C2-C3 27°; C4-C5-C6-C7 66°; C5-C6-C7-N8 -115°; C7-N8-O9-H25 -180°; C6-C7-C10-C11 112°   0.26
5          H19-N1-C2-C3 26°; C4-C5-C6-C7 115°; C5-C6-C7-N8 109°; C7-N8-O9-H25 178°; C6-C7-C10-C11 63°     0.34

O=[N+]([O-])c1ccc([C@H]2CC[C@H](CO)CC2)cc1:

conformer  shape                                                                                                                        energy above the lowest (kJ/mol)
1          O1-N2-C4-C5 -180°; C6-C7-C8-C9 118°; C10-C11-C12-O13 61°; C11-C12-O13-H28 -179°; C7 on C8 equatorial; C12 on C11 equatorial  0.00
2          O1-N2-C4-C5 -1°; C6-C7-C8-C9 118°; C10-C11-C12-O13 -62°; C11-C12-O13-H28 -180°; C7 on C8 equatorial; C12 on C11 equatorial   0.90
3          O1-N2-C4-C5 180°; C6-C7-C8-C9 118°; C10-C11-C12-O13 177°; C11-C12-O13-H28 -66°; C7 on C8 equatorial; C12 on C11 equatorial   0.97
4          O1-N2-C4-C5 -2°; C6-C7-C8-C9 118°; C10-C11-C12-O13 -64°; C11-C12-O13-H28 74°; C7 on C8 equatorial; C12 on C11 equatorial     2.36
5          O1-N2-C4-C5 178°; C6-C7-C8-C9 4°; C10-C11-C12-O13 59°; C11-C12-O13-H28 63°; C7 on C8 axial; C12 on C11 axial                 17.94

COC(=O)C(O)(O)N(N)COc1nn[nH]c1C(F)(F)F:

conformer  shape                                                                                                                                                        energy above the lowest (kJ/mol)
1          C1-O2-C3-O4 -1°; O2-C3-C5-O6 -175°; C3-C5-O6-H24 -12°; C3-C5-O7-H25 -88°; C3-C5-N8-N9 -52°; hydrogen bond O6-H···O4 2.02 Å; hydrogen bond O7-H···N13 1.99 Å  0.00
2          C1-O2-C3-O4 -2°; O2-C3-C5-O6 63°; C3-C5-O6-H24 -62°; C3-C5-O7-H25 -13°; C3-C5-N8-N9 -51°; hydrogen bond O7-H···O4 2.04 Å                                     17.20
3          C1-O2-C3-O4 -3°; O2-C3-C5-O6 62°; C3-C5-O6-H24 -66°; C3-C5-O7-H25 -12°; C3-C5-N8-N9 -48°; hydrogen bond O7-H···O4 2.03 Å                                     18.27
4          C1-O2-C3-O4 -6°; O2-C3-C5-O6 36°; C3-C5-O6-H24 79°; C3-C5-O7-H25 22°; C3-C5-N8-N9 -165°; hydrogen bond O7-H···O4 2.00 Å                                      18.86
5          C1-O2-C3-O4 -2°; O2-C3-C5-O6 -159°; C3-C5-O6-H24 -137°; C3-C5-O7-H25 -153°; C3-C5-N8-N9 -72°; hydrogen bond O6-H···N13 1.87 Å                                19.74

CN(C)C[P@@](C)NC(=O)c1nn[nH]n1:

conformer  shape                                                                                       energy above the lowest (kJ/mol)
1          C1-N2-C4-P5 79°; N2-C4-P5-C6 81°; C4-P5-N7-C8 -50°; P5-N7-C8-O9 1°; N7-C8-C10-N11 1°        0.00
2          C1-N2-C4-P5 168°; N2-C4-P5-C6 -157°; C4-P5-N7-C8 -172°; P5-N7-C8-O9 11°; N7-C8-C10-N11 3°   3.63
3          C1-N2-C4-P5 -75°; N2-C4-P5-C6 -174°; C4-P5-N7-C8 -45°; P5-N7-C8-O9 -9°; N7-C8-C10-N11 180°  5.74
4          C1-N2-C4-P5 107°; N2-C4-P5-C6 -57°; C4-P5-N7-C8 156°; P5-N7-C8-O9 2°; N7-C8-C10-N11 2°      8.98

CC(=O)C/C=C/C(=O)OCN:

conformer  shape                                                                                         energy above the lowest (kJ/mol)
1          C1-C2-C4-C5 47°; C2-C4-C5-C6 115°; C5-C6-C7-O8 1°; C6-C7-O9-C10 -180°; C7-O9-C10-N11 -179°    0.00
2          C1-C2-C4-C5 -172°; C2-C4-C5-C6 129°; C5-C6-C7-O8 178°; C6-C7-O9-C10 179°; C7-O9-C10-N11 179°  0.43
3          C1-C2-C4-C5 -178°; C2-C4-C5-C6 -127°; C5-C6-C7-O8 3°; C6-C7-O9-C10 180°; C7-O9-C10-N11 180°   0.60
4          C1-C2-C4-C5 -64°; C2-C4-C5-C6 -108°; C5-C6-C7-O8 0°; C6-C7-O9-C10 180°; C7-O9-C10-N11 -178°   0.76
5          C1-C2-C4-C5 84°; C2-C4-C5-C6 16°; C5-C6-C7-O8 2°; C6-C7-O9-C10 180°; C7-O9-C10-N11 -178°      2.38